**Electron affinities of radicals, computed (gas phase, 298.15 K, machine-learned potential, ±2 kJ/mol)**

radical: anion, electron affinity (kJ/mol)
CS(=O)[C]1CCCC1: CS(=O)[C-]1CCCC1, 127.4
N#C[CH]Cc1ccccc1: N#C[CH-]Cc1ccccc1, 154.5
[CH2]S(=O)C1CCCC1: [CH2-]S(=O)C1CCCC1, 165.2
CSCNS(=O)(=O)[CH]C1CC1: CSCNS(=O)(=O)[CH-]C1CC1, 202.3
CN(C)c1cccc(C(=O)NC[S])c1: CN(C)c1cccc(C(=O)NC[S-])c1, 243.8
[CH2]S(=O)(=O)c1ccc(C(C)(C)C)nc1: [CH2-]S(=O)(=O)c1ccc(C(C)(C)C)nc1, 243.9
CN(C)c1cccc(C(=O)[N]CS)c1: CN(C)c1cccc(C(=O)[N-]CS)c1, 305.0
CSC[N]S(=O)(=O)CC1CC1: CSC[N-]S(=O)(=O)CC1CC1, 308.7
[C]#COB(O)c1c(N(C)C)nc2cnnc(C(=O)O)c2c1C(F)F: [C-]#COB(O)c1c(N(C)C)nc2cnnc(C(=O)O)c2c1C(F)F, 364.2
C#COB(O)c1c(N(C)C)nc2cnnc(C([O])=O)c2c1C(F)F: C#COB(O)c1c(N(C)C)nc2cnnc(C(=O)[O-])c2c1C(F)F, 401.4
C#COB([O])c1c(N(C)C)nc2cnnc(C(=O)O)c2c1C(F)F: C#COB([O-])c1c(N(C)C)nc2cnnc(C(=O)O)c2c1C(F)F, 428.4